**Computed effects of one substituent (isolated molecules, 298.15 K, ±0.5 kcal/mol)**

Bond dissociation enthalpy

substituent,molecule,product,bond dissociation enthalpy (kcal/mol)
vinyl,C=CCC(=O)N(C)CO,[CH2]C=C + CN([C]=O)CO,71.8
2-thienyl,CN(CO)C(=O)Cc1cccs1,CN([C]=O)CO + [CH2]c1cccs1,72.1
ethynyl,C#CCC(=O)N(C)CO,C#C[CH2] + CN([C]=O)CO,74.4
propynyl,CC#CCC(=O)N(C)CO,[CH2]C#CC + CN([C]=O)CO,74.5
4-(trifluoromethyl)phenyl,CN(CO)C(=O)Cc1ccc(C(F)(F)F)cc1,CN([C]=O)CO + [CH2]c1ccc(C(F)(F)F)cc1,74.5
phenyl,CN(CO)C(=O)Cc1ccccc1,CN([C]=O)CO + [CH2]c1ccccc1,75.3
cyano,CN(CO)C(=O)CC#N,CN([C]=O)CO + [CH2]C#N,78.4
formyl,CN(CO)C(=O)CC=O,CN([C]=O)CO + [CH2]C=O,78.7
mercapto,CN(CO)C(=O)CS,CN([C]=O)CO + [CH2]S,80.3
methylthio,CSCC(=O)N(C)CO,[CH2]SC + CN([C]=O)CO,80.5
amino,CN(CO)C(=O)CN,CN([C]=O)CO + [CH2]N,80.9
dimethylamino,CN(C)CC(=O)N(C)CO,[CH2]N(C)C + CN([C]=O)CO,81.1
chloro,CN(CO)C(=O)CCl,CN([C]=O)CO + [CH2]Cl,82.4
acetyl,CC(=O)CC(=O)N(C)CO,[CH2]C(C)=O + CN([C]=O)CO,82.7
methoxy,COCC(=O)N(C)CO,[CH2]OC + CN([C]=O)CO,82.7
nitro,CN(CO)C(=O)C[N+](=O)[O-],CN([C]=O)CO + [CH2][N+](=O)[O-],83.0
carboxy,CN(CO)C(=O)CC(=O)O,CN([C]=O)CO + [CH2]C(=O)O,83.1
acetamido,CC(=O)NCC(=O)N(C)CO,[CH2]NC(C)=O + CN([C]=O)CO,83.3
cyclopropyl,CN(CO)C(=O)CC1CC1,CN([C]=O)CO + [CH2]C1CC1,83.6
methoxycarbonyl,COC(=O)CC(=O)N(C)CO,[CH2]C(=O)OC + CN([C]=O)CO,83.8
bromo,CN(CO)C(=O)CBr,CN([C]=O)CO + [CH2]Br,84.1
acetoxy,CC(=O)OCC(=O)N(C)CO,[CH2]OC(C)=O + CN([C]=O)CO,85.3
fluoro,CN(CO)C(=O)CF,CN([C]=O)CO + [CH2]F,85.4
hydroxy,CN(CO)C(=O)CO,CN([C]=O)CO + [CH2]O,85.8
trifluoromethyl,CN(CO)C(=O)CC(F)(F)F,CN([C]=O)CO + [CH2]C(F)(F)F,86.1
tert-butyl,CN(CO)C(=O)CC(C)(C)C,CN([C]=O)CO + [CH2]C(C)(C)C,86.5
chloromethyl,CN(CO)C(=O)CCCl,CN([C]=O)CO + [CH2]CCl,86.7
methyl,CCC(=O)N(C)CO,[CH2]C + CN([C]=O)CO,86.8
carbamoyl,CN(CO)C(=O)CC(N)=O,CN([C]=O)CO + [CH2]C(N)=O,86.9
ethyl,CCCC(=O)N(C)CO,[CH2]CC + CN([C]=O)CO,87.1
isopropyl,CC(C)CC(=O)N(C)CO,[CH2]C(C)C + CN([C]=O)CO,87.4
difluoromethyl,CN(CO)C(=O)CC(F)F,CN([C]=O)CO + [CH2]C(F)F,87.8
H,CC(=O)N(C)CO,[CH3] + CN([C]=O)CO,87.8
benzyl,CN(CO)C(=O)CCc1ccccc1,CN([C]=O)CO + [CH2]Cc1ccccc1,89.0
aminomethyl,CN(CO)C(=O)CCN,CN([C]=O)CO + [CH2]CN,89.1
hydroxymethyl,CN(CO)C(=O)CCO,CN([C]=O)CO + [CH2]CO,90.2
methylsulfonyl,CN(CO)C(=O)CS(C)(=O)=O,CN([C]=O)CO + [CH2]S(C)(=O)=O,92.1

substituent,molecule,product,bond dissociation enthalpy (kcal/mol)
isopropyl,CC(C)N1CCOC(C(F)(F)F)C1,CC(C)N1[CH]COC(C(F)(F)F)C1 + [H],92.4
tert-butyl,CC(C)(C)N1CCOC(C(F)(F)F)C1,CC(C)(C)N1[CH]COC(C(F)(F)F)C1 + [H],92.6
vinyl,C=CN1CCOC(C(F)(F)F)C1,C=CN1[CH]COC(C(F)(F)F)C1 + [H],92.6
hydroxymethyl,OCN1CCOC(C(F)(F)F)C1,OCN1[CH]COC(C(F)(F)F)C1 + [H],93.2
benzyl,FC(F)(F)C1CN(Cc2ccccc2)CCO1,FC(F)(F)C1CN(Cc2ccccc2)[CH]CO1 + [H],93.3
H,FC(F)(F)C1CNCCO1,FC(F)(F)C1CN[CH]CO1 + [H],93.4
ethyl,CCN1CCOC(C(F)(F)F)C1,CCN1[CH]COC(C(F)(F)F)C1 + [H],93.5
methyl,CN1CCOC(C(F)(F)F)C1,CN1[CH]COC(C(F)(F)F)C1 + [H],93.5
aminomethyl,NCN1CCOC(C(F)(F)F)C1,NCN1[CH]COC(C(F)(F)F)C1 + [H],93.6
dimethylamino,CN(C)N1CCOC(C(F)(F)F)C1,CN(C)N1[CH]COC(C(F)(F)F)C1 + [H],93.6
acetyl,CC(=O)N1CCOC(C(F)(F)F)C1,CC(=O)N1[CH]COC(C(F)(F)F)C1 + [H],93.7
phenyl,FC(F)(F)C1CN(c2ccccc2)CCO1,FC(F)(F)C1CN(c2ccccc2)[CH]CO1 + [H],93.9
cyclopropyl,FC(F)(F)C1CN(C2CC2)CCO1,FC(F)(F)C1CN(C2CC2)[CH]CO1 + [H],94.0
carbamoyl,NC(=O)N1CCOC(C(F)(F)F)C1,NC(=O)N1[CH]COC(C(F)(F)F)C1 + [H],94.0
methylthio,CSN1CCOC(C(F)(F)F)C1,CSN1[CH]COC(C(F)(F)F)C1 + [H],94.2
amino,NN1CCOC(C(F)(F)F)C1,NN1[CH]COC(C(F)(F)F)C1 + [H],94.4
methoxycarbonyl,COC(=O)N1CCOC(C(F)(F)F)C1,COC(=O)N1[CH]COC(C(F)(F)F)C1 + [H],94.8
ethynyl,C#CN1CCOC(C(F)(F)F)C1,C#CN1[CH]COC(C(F)(F)F)C1 + [H],94.9
formyl,O=CN1CCOC(C(F)(F)F)C1,O=CN1[CH]COC(C(F)(F)F)C1 + [H],94.9
carboxy,O=C(O)N1CCOC(C(F)(F)F)C1,O=C(O)N1[CH]COC(C(F)(F)F)C1 + [H],95.1
acetamido,CC(=O)NN1CCOC(C(F)(F)F)C1,CC(=O)NN1[CH]COC(C(F)(F)F)C1 + [H],95.1
nitro,O=[N+]([O-])N1CCOC(C(F)(F)F)C1,O=[N+]([O-])N1[CH]COC(C(F)(F)F)C1 + [H],95.2
methylsulfonyl,CS(=O)(=O)N1CCOC(C(F)(F)F)C1,CS(=O)(=O)N1[CH]COC(C(F)(F)F)C1 + [H],95.9
hydroxy,ON1CCOC(C(F)(F)F)C1,ON1[CH]COC(C(F)(F)F)C1 + [H],96.1
acetoxy,CC(=O)ON1CCOC(C(F)(F)F)C1,CC(=O)ON1[CH]COC(C(F)(F)F)C1 + [H],96.1
cyano,N#CN1CCOC(C(F)(F)F)C1,N#CN1[CH]COC(C(F)(F)F)C1 + [H],96.3
methoxy,CON1CCOC(C(F)(F)F)C1,CON1[CH]COC(C(F)(F)F)C1 + [H],96.6
trifluoromethyl,FC(F)(F)C1CN(C(F)(F)F)CCO1,FC(F)(F)C1CN(C(F)(F)F)[CH]CO1 + [H],96.8
mercapto,FC(F)(F)C1CN(S)CCO1,FC(F)(F)C1CN(S)[CH]CO1 + [H],97.1
fluoro,FN1CCOC(C(F)(F)F)C1,FN1[CH]COC(C(F)(F)F)C1 + [H],97.5

Oxidation of the C(=O)-H group with hydrogen peroxide with OO

substituent,molecule,product,reaction enthalpy (kcal/mol)
cyclopropyl,O=CC(CCO)CC1CC1,O=C(O)C(CCO)CC1CC1 + O,-89.1
trifluoromethoxy,O=CC(CCO)COC(F)(F)F,O=C(O)C(CCO)COC(F)(F)F + O,-89.0
4-fluorophenyl,O=CC(CCO)Cc1ccc(F)cc1,O=C(O)C(CCO)Cc1ccc(F)cc1 + O,-88.8
H,CC(C=O)CCO,CC(CCO)C(=O)O + O,-88.6
tert-butyl,CC(C)(C)CC(C=O)CCO,CC(C)(C)CC(CCO)C(=O)O + O,-88.3
cyclobutyl,O=CC(CCO)CC1CCC1,O=C(O)C(CCO)CC1CCC1 + O,-88.3
hydroxy,O=CC(CO)CCO,O=C(O)C(CO)CCO + O,-87.7